# Computed electron affinities of radicals (gas phase, 298.15 K, from a machine-learned potential, ±0.5 kcal/mol)

| radical | anion | electron affinity (kcal/mol) |
| --- | --- | --- |
| CC1CC[C](C(=O)O)CC1 | CC1CC[C-](C(=O)O)CC1 | 36.3 |
| CC1CCC(C([O])=O)CC1 | CC1CCC(C(=O)[O-])CC1 | 78.6 |
| CN1CCOC(C([O])=O)C1 | CN1CCOC(C(=O)[O-])C1 | 82.3 |